**Computed conformers of CC(=O)NC[C@@H](C)CC#N (gas phase, atoms numbered as in the SMILES, hydrogens last, machine-learned potential, ±0.1 kcal/mol)**

conformer: shape | relative energy (kcal/mol)
1: C1-C2-N4-C5 -176°; C2-N4-C5-C6 -76°; N4-C5-C6-C7 -175°; C5-C6-C8-C9 -54° | 0.00
2: C1-C2-N4-C5 -175°; C2-N4-C5-C6 94°; N4-C5-C6-C7 -177°; C5-C6-C8-C9 77° | 0.06
3: C1-C2-N4-C5 178°; C2-N4-C5-C6 99°; N4-C5-C6-C7 176°; C5-C6-C8-C9 176° | 0.57
4: C1-C2-N4-C5 173°; C2-N4-C5-C6 -76°; N4-C5-C6-C7 160°; C5-C6-C8-C9 53° | 0.62
5: C1-C2-N4-C5 -175°; C2-N4-C5-C6 -98°; N4-C5-C6-C7 -61°; C5-C6-C8-C9 174° | 1.01